Computed bonds broken and formed (isolated molecules, 298.15 K, bond dissociation enthalpies in kcal/mol, ±0.5 kcal/mol)

NCCN(C=O)CCCl + [H][H] -> NCCNCCCl + C=O
Broken: N-C in NCCN(C=O)CCCl 92.6, H-H in [H][H] 104.1
Formed: N-H in NCCNCCCl 94.7, C-H in C=O 88.1
ΔH = 196.7 - 182.8 = 13.9 kcal/mol

CC(C)CC(=O)N(C)CF + Br -> CC(Br)CC(=O)N(C)CF + C
Broken: C-C in CC(C)CC(=O)N(C)CF 88.8, Br-H in Br 87.2
Formed: C-Br in CC(Br)CC(=O)N(C)CF 71.2, C-H in C 104.7
ΔH = 176.0 - 175.9 = 0.1 kcal/mol

C=C(C)C(O)(C#N)CN + Cl -> NCl + C=C(C)C(C)(O)C#N
Broken: N-C in C=C(C)C(O)(C#N)CN 91.5, Cl-H in Cl 103.0
Formed: N-Cl in NCl 61.3, C-H in C=C(C)C(C)(O)C#N 104.2
ΔH = 194.5 - 165.5 = 29.0 kcal/mol

O=C(O)CSCS + O -> OO + O=CCSCS
Broken: O-C in O=C(O)CSCS 109.0, O-H in O 118.6
Formed: O-O in OO 50.1, C-H in O=CCSCS 90.3
ΔH = 227.6 - 140.4 = 87.2 kcal/mol